## Calculated reaction enthalpies from bond strengths (gas phase, 298.15 K, bond dissociation enthalpies in kJ/mol, from a machine-learned potential, ±2 kJ/mol)

O=C(O)c1nnon1 + BrBr (bromine) → Brc1nnon1 + O=C(O)Br; broken C-C in O=C(O)c1nnon1 452.7, Br-Br in BrBr (bromine) 192.5; formed C-Br in Brc1nnon1 359.2, C-Br in O=C(O)Br 287.7; ΔH 645.2 - 646.9 = -1.7 kJ/mol

CC#CN + C (methane) → CC#CNC + [H][H] (hydrogen); broken N-H in CC#CN 356.2, C-H in C (methane) 438.0; formed N-C in CC#CNC 276.3, H-H in [H][H] (hydrogen) 435.4; ΔH 794.2 - 711.7 = 82.5 kJ/mol

C#CC(N)C(=O)OCC(C)(C)C + [H][H] (hydrogen) → N (ammonia) + C#CCC(=O)OCC(C)(C)C; broken N-C in C#CC(N)C(=O)OCC(C)(C)C 296.9, H-H in [H][H] (hydrogen) 435.4; formed N-H in N (ammonia) 448.6, C-H in C#CCC(=O)OCC(C)(C)C 359.1; ΔH 732.3 - 807.7 = -75.4 kJ/mol

CCCSCC(N)=O + OO (hydrogen peroxide) → NC(=O)CSCO + CCO (ethanol); broken C-C in CCCSCC(N)=O 345.8, O-O in OO (hydrogen peroxide) 209.5; formed C-O in NC(=O)CSCO 376.8, C-O in CCO (ethanol) 392.7; ΔH 555.3 - 769.5 = -214.2 kJ/mol

NC(=S)CC(F)(F)F + C (methane) → CC(=S)CC(F)(F)F + N (ammonia); broken C-N in NC(=S)CC(F)(F)F 412.6, C-H in C (methane) 438.0; formed C-C in CC(=S)CC(F)(F)F 355.2, N-H in N (ammonia) 448.6; ΔH 850.6 - 803.8 = 46.8 kJ/mol